**Calculated vibrations (isolated molecules, harmonic)**

**CCO[C@H]1[C@H](C)[C@@H](N)CC[C@@H]1S(=O)(=O)c1ncn[nH]1, C11H20N4O3S**

Frequencies (harmonic, cm-1): 31, 43, 57, 66, 81, 97, 140, 161, 165, 177, 202, 226, 244, 255, 261, 278, 289, 313, 318, 339, 345, 351, 404, 434, 452, 485, 498, 544, 589, 600, 617, 635, 697, 730, 820, 824, 831, 846, 880, 895, 905, 924, 950, 974, 998, 1027, 1034, 1046, 1071, 1085, 1099, 1123, 1128, 1129, 1148, 1151, 1166, 1178, 1186, 1198, 1202, 1242, 1263, 1276, 1277, 1296, 1305, 1317, 1322, 1346, 1353, 1377, 1385, 1388, 1394, 1402, 1406, 1408, 1415, 1427, 1436, 1475, 1494, 1496, 1501, 1506, 1510, 1512, 1528, 1538, 1662, 2935, 3016, 3023, 3029, 3033, 3037, 3039, 3047, 3051, 3073, 3079, 3112, 3123, 3129, 3135, 3135, 3279, 3505, 3589, 3636
Zero-point energy: 862.6 kJ/mol
Entropy at 298.15 K (vibrations below 60 cm^-1 counted as 60): 585.4 J/(mol K)
Rotational constants (GHz): 0.452, 0.292, 0.260

**CCO[C@H]1[C@@H](C)[C@H]1[C@H](C)O, C8H16O2**

Frequencies (harmonic, cm-1): 53, 69, 88, 116, 145, 217, 224, 237, 247, 276, 297, 373, 388, 445, 470, 523, 619, 642, 785, 803, 822, 859, 915, 935, 973, 1000, 1033, 1077, 1093, 1102, 1128, 1142, 1150, 1163, 1188, 1192, 1212, 1260, 1300, 1305, 1326, 1365, 1394, 1402, 1413, 1420, 1436, 1443, 1477, 1492, 1493, 1506, 1507, 1512, 1514, 1535, 3002, 3038, 3041, 3042, 3049, 3051, 3103, 3120, 3121, 3125, 3131, 3132, 3133, 3151, 3163, 3805
Zero-point energy: 611.9 kJ/mol
Entropy at 298.15 K (vibrations below 60 cm^-1 counted as 60): 446.7 J/(mol K)
Rotational constants (GHz): 1.910, 0.867, 0.716

**CCO[C@H]1[C@H]2[C@H](CO[C@H]2Cc2ccon2)C[C@H]1C, C14H21NO3**

Frequencies (harmonic, cm-1): 28, 36, 47, 70, 73, 92, 130, 146, 161, 207, 211, 236, 270, 281, 288, 318, 333, 345, 389, 423, 518, 579, 608, 612, 638, 682, 712, 734, 780, 802, 824, 837, 848, 864, 888, 899, 908, 922, 926, 937, 969, 979, 995, 1025, 1030, 1046, 1057, 1072, 1073, 1097, 1108, 1136, 1142, 1154, 1159, 1172, 1188, 1192, 1209, 1236, 1253, 1263, 1275, 1286, 1295, 1306, 1317, 1321, 1328, 1348, 1356, 1368, 1388, 1392, 1402, 1412, 1421, 1425, 1446, 1459, 1468, 1492, 1493, 1496, 1504, 1505, 1509, 1517, 1533, 1612, 2971, 2972, 2985, 3005, 3020, 3033, 3039, 3049, 3056, 3062, 3079, 3090, 3100, 3110, 3112, 3119, 3120, 3130, 3135, 3269, 3298
Zero-point energy: 888.7 kJ/mol
Entropy at 298.15 K (vibrations below 60 cm^-1 counted as 60): 555.1 J/(mol K)
Rotational constants (GHz): 0.648, 0.258, 0.196

**CCO[C@H]1[C@H]2[C@H](CO[C@@H]2Cc2ccon2)C[C@H]1C, C14H21NO3**

Frequencies (harmonic, cm-1): 28, 35, 48, 64, 74, 112, 122, 142, 193, 212, 215, 233, 251, 264, 296, 322, 333, 352, 389, 486, 516, 574, 591, 609, 621, 653, 686, 732, 779, 803, 826, 841, 866, 887, 892, 898, 911, 925, 938, 945, 969, 992, 995, 1008, 1033, 1049, 1054, 1068, 1076, 1105, 1115, 1132, 1138, 1150, 1155, 1172, 1182, 1192, 1218, 1227, 1236, 1260, 1280, 1294, 1304, 1311, 1322, 1328, 1335, 1354, 1360, 1371, 1382, 1386, 1399, 1406, 1412, 1416, 1448, 1464, 1471, 1492, 1494, 1498, 1501, 1508, 1509, 1520, 1537, 1610, 2960, 2976, 2985, 2986, 3016, 3027, 3038, 3045, 3048, 3058, 3085, 3095, 3102, 3106, 3109, 3118, 3128, 3131, 3132, 3270, 3298
Zero-point energy: 888.9 kJ/mol
Entropy at 298.15 K (vibrations below 60 cm^-1 counted as 60): 552.2 J/(mol K)
Rotational constants (GHz): 0.587, 0.319, 0.237

**CCO[C@H]1[C@H]2[C@@H](CO[C@H]2Cc2ccon2)C[C@H]1C, C14H21NO3**

Frequencies (harmonic, cm-1): 36, 48, 60, 62, 76, 123, 133, 150, 166, 190, 241, 257, 262, 285, 300, 337, 344, 358, 380, 421, 474, 521, 595, 607, 616, 629, 669, 714, 767, 786, 807, 827, 875, 885, 900, 905, 911, 928, 930, 934, 954, 976, 1000, 1012, 1039, 1050, 1069, 1078, 1093, 1114, 1128, 1146, 1150, 1156, 1166, 1174, 1181, 1192, 1199, 1220, 1240, 1270, 1286, 1292, 1306, 1308, 1313, 1329, 1334, 1348, 1361, 1372, 1375, 1401, 1416, 1417, 1419, 1429, 1458, 1462, 1483, 1490, 1496, 1497, 1501, 1505, 1508, 1528, 1538, 1614, 2997, 3003, 3006, 3012, 3025, 3036, 3038, 3044, 3047, 3050, 3055, 3058, 3102, 3108, 3110, 3113, 3125, 3127, 3130, 3264, 3286
Zero-point energy: 889.1 kJ/mol
Entropy at 298.15 K (vibrations below 60 cm^-1 counted as 60): 550.6 J/(mol K)
Rotational constants (GHz): 0.564, 0.385, 0.254

**CCO[C@H]1[C@H](C)N1C(=O)OC, C7H13NO3**

Frequencies (harmonic, cm-1): 54, 68, 73, 97, 117, 157, 168, 214, 232, 243, 287, 305, 339, 385, 425, 530, 594, 683, 807, 823, 836, 871, 896, 950, 992, 1059, 1081, 1099, 1125, 1158, 1171, 1187, 1188, 1190, 1203, 1229, 1266, 1310, 1354, 1370, 1403, 1422, 1434, 1482, 1486, 1493, 1496, 1500, 1509, 1510, 1515, 1533, 1778, 3013, 3043, 3052, 3061, 3064, 3106, 3119, 3132, 3133, 3137, 3146, 3167, 3178
Zero-point energy: 532.6 kJ/mol
Entropy at 298.15 K (vibrations below 60 cm^-1 counted as 60): 464.9 J/(mol K)
Rotational constants (GHz): 2.036, 0.617, 0.510